**Computed isomers (isolated molecules, 298.15 K)**

**C4H4BrNS (±0.3 kcal/mol)**

{"isomer": "C=C[C@H](Br)SC#N", "relative_enthalpy_kcal_per_mol": 26.6}
{"isomer": "Cc1nc(Br)cs1", "relative_enthalpy_kcal_per_mol": 0.0}
{"isomer": "Cc1csc(Br)n1", "relative_enthalpy_kcal_per_mol": 1.1}
{"isomer": "Nc1ccc(Br)s1", "relative_enthalpy_kcal_per_mol": 8.3}
{"isomer": "Sc1ccc(Br)[nH]1", "relative_enthalpy_kcal_per_mol": 6.5}

**C17H15F (±0.3 kcal/mol)**

{"isomer": "Fc1ccc(/C=C/C=C/Cc2ccccc2)cc1", "relative_enthalpy_kcal_per_mol": 0.0}
{"isomer": "Fc1ccc(/C=C\\C=C\\Cc2ccccc2)cc1", "relative_enthalpy_kcal_per_mol": 1.6}
{"isomer": "Fc1ccc(/C=C/C=C\\Cc2ccccc2)cc1", "relative_enthalpy_kcal_per_mol": 1.2}
{"isomer": "Fc1ccc(/C=C\\C=C/Cc2ccccc2)cc1", "relative_enthalpy_kcal_per_mol": 3.6}

**C9H17NOS (±0.2 kcal/mol)**

{"isomer": "C1CNCC[C@H]2SCOC[C@H]2C1", "relative_enthalpy_kcal_per_mol": 7.0}
{"isomer": "C1CNCC[C@H]2SCOC[C@@H]2C1", "relative_enthalpy_kcal_per_mol": 0.0}

**C10H13NOS (±0.6 kcal/mol)**

{"isomer": "CN(/C=C\\Oc1ccccc1)CS", "relative_enthalpy_kcal_per_mol": 49.5}
{"isomer": "CCc1cc(SC)ccc1/C=N/O", "relative_enthalpy_kcal_per_mol": 51.9}
{"isomer": "C/N=C(\\S)Cc1ccc(OC)cc1", "relative_enthalpy_kcal_per_mol": 35.7}
{"isomer": "CC(=O)CSCc1ccc(N)cc1", "relative_enthalpy_kcal_per_mol": 14.1}
{"isomer": "NCCSC(=O)Cc1ccccc1", "relative_enthalpy_kcal_per_mol": 15.2}
{"isomer": "C[C@H](CC(N)=O)c1cccc(S)c1", "relative_enthalpy_kcal_per_mol": 0.0}
{"isomer": "COCC(=S)Cc1ccc(N)cc1", "relative_enthalpy_kcal_per_mol": 39.6}
{"isomer": "NCC(=O)SCCc1ccccc1", "relative_enthalpy_kcal_per_mol": 14.9}
{"isomer": "CS[C@H](O)/C=C/c1ccc(N)cc1", "relative_enthalpy_kcal_per_mol": 28.0}
{"isomer": "CN(C)CC(=O)c1cccc(S)c1", "relative_enthalpy_kcal_per_mol": 31.6}
{"isomer": "C=C[C@H](CN)S/C=C\\c1ccco1", "relative_enthalpy_kcal_per_mol": 61.1}
{"isomer": "c1nc2c(s1)C[C@H]1OCCC[C@@H]1C2", "relative_enthalpy_kcal_per_mol": 15.6}

**C10H9FO2 (±0.2 kcal/mol)**

{"isomer": "O=CC/C(O)=C/c1ccc(F)cc1", "relative_enthalpy_kcal_per_mol": 0.0}
{"isomer": "O=CC/C(O)=C\\c1ccc(F)cc1", "relative_enthalpy_kcal_per_mol": 2.1}

**C6H12N2OS (±0.2 kcal/mol)**

{"isomer": "C=C[C@H](N/C=C\\N)[S@@](C)=O", "relative_enthalpy_kcal_per_mol": 2.3}
{"isomer": "C=C[C@H](N/C=C\\N)[S@](C)=O", "relative_enthalpy_kcal_per_mol": 0.0}
{"isomer": "C=C[C@H](N/C=C/N)[S@](C)=O", "relative_enthalpy_kcal_per_mol": 5.0}
{"isomer": "C=C[C@H](N/C=C/N)[S@@](C)=O", "relative_enthalpy_kcal_per_mol": 5.0}

**C8H11FN6OS (±0.3 kcal/mol)**

{"isomer": "NCc1nnc(/C(F)=N\\[C@H]2SC[C@H]2C(N)=O)[nH]1", "relative_enthalpy_kcal_per_mol": 1.2}
{"isomer": "NCc1nnc(/C(F)=N\\[C@H]2SC[C@@H]2C(N)=O)[nH]1", "relative_enthalpy_kcal_per_mol": 0.0}
{"isomer": "NCc1nnc(/C(F)=N/[C@H]2SC[C@H]2C(N)=O)[nH]1", "relative_enthalpy_kcal_per_mol": 1.8}
{"isomer": "NCc1nnc(/C(F)=N/[C@H]2SC[C@@H]2C(N)=O)[nH]1", "relative_enthalpy_kcal_per_mol": 0.8}

**C7H9F3OS (±0.2 kcal/mol)**

{"isomer": "FC(F)(F)O[C@H]1CSC[C@@H]2C[C@@H]21", "relative_enthalpy_kcal_per_mol": 0.0}
{"isomer": "FC(F)(F)O[C@H]1CSC[C@@H]2C[C@H]21", "relative_enthalpy_kcal_per_mol": 22.5}
{"isomer": "FC(F)(F)O[C@H]1CSC[C@H]2C[C@H]21", "relative_enthalpy_kcal_per_mol": 0.2}
{"isomer": "FC(F)(F)O[C@H]1CSC[C@H]2C[C@@H]21", "relative_enthalpy_kcal_per_mol": 19.9}